Electron affinities of radicals, computed (gas phase, 298.15 K, ±0.8 kcal/mol)

radical,anion,electron affinity (kcal/mol)
CN(C)c1c(CCCP(C)c2cnn(C(N)=O)c2Cl)ccnc1[NH],CN(C)c1c(CCCP(C)c2cnn(C(N)=O)c2Cl)ccnc1[NH-],48.6